# Calculated conformers of C=C[C@@H]1C[C@@H](NN)[C@@](C)(N)C1 (gas phase, atoms numbered as in the SMILES, hydrogens last, ±0.004 eV)

conformer,shape,relative energy (eV)
1,C1-C2-C3-C4 -122°; C4-C5-N6-N7 -65°; C5-N6-N7-H20 33°; C5-C8-N10-H25 167°,0.000
2,C1-C2-C3-C4 -123°; C4-C5-N6-N7 -69°; C5-N6-N7-H20 -159°; C5-C8-N10-H25 -78°,0.017
3,C1-C2-C3-C4 128°; C4-C5-N6-N7 -64°; C5-N6-N7-H20 84°; C5-C8-N10-H25 -52°,0.054
4,C1-C2-C3-C4 -124°; C4-C5-N6-N7 -55°; C5-N6-N7-H20 -84°; C5-C8-N10-H25 76°,0.066
5,C1-C2-C3-C4 -124°; C4-C5-N6-N7 -159°; C5-N6-N7-H20 85°; C5-C8-N10-H25 -51°,0.073